Relaxed molecules, calculated positions (Å). Atoms in the order of the SMILES, hydrogens last

atom x y z
C1 1.034 4.304 1.859
O2 0.201 3.298 1.273
C3 0.794 2.110 1.151
O4 1.923 1.869 1.484
C5 -0.131 1.086 0.538
N6 -1.438 1.294 0.631
C7 -2.208 0.342 0.093
C8 -1.695 -0.779 -0.533
C9 -0.308 -0.864 -0.559
O10 0.371 -1.865 -1.209
C11 -0.056 -3.165 -1.108
C12 0.824 -4.044 -1.934
O13 -0.989 -3.509 -0.442
N14 0.481 0.045 -0.028
H15 0.431 5.203 1.879
H16 1.326 4.011 2.864
H17 1.928 4.451 1.258
H18 -3.278 0.490 0.166
H19 -2.329 -1.537 -0.961
H20 0.720 -3.773 -2.983
H21 0.538 -5.078 -1.785
H22 1.864 -3.889 -1.655

SMILES: COC(=O)c1nccc(OC(C)=O)n1

---

atom x y z
C1 2.540 0.273 1.769
C2 1.661 1.403 1.327
O3 1.853 2.555 1.655
C4 0.478 1.085 0.428
O5 -0.144 2.281 0.030
C6 0.914 0.324 -0.821
O7 1.867 1.086 -1.533
C8 -0.284 -0.029 -1.705
C9 -1.246 -0.953 -1.031
C10 -2.456 -0.653 -0.470
C11 -3.079 -1.772 0.151
C12 -2.325 -2.905 0.056
S13 -0.864 -2.616 -0.790
H14 3.127 0.580 2.628
H15 1.952 -0.614 2.003
H16 3.212 0.021 0.948
H17 -0.217 0.458 1.001
H18 0.281 2.974 0.558
H19 1.419 -0.597 -0.523
H20 1.482 1.962 -1.646
H21 -0.804 0.891 -1.971
H22 0.106 -0.469 -2.623
H23 -2.879 0.341 -0.501
H24 -4.040 -1.738 0.639
H25 -2.552 -3.891 0.423

SMILES: CC(=O)[C@@H](O)[C@H](O)Cc1cccs1

---

atom x y z
C1 1.490 -4.078 -0.471
C2 0.719 -2.932 -0.002
C3 0.064 -2.003 0.396
N4 -0.648 -0.924 0.814
C5 -1.522 -1.024 1.876
O6 -2.141 -0.106 2.352
O7 -1.608 -2.292 2.316
C8 -0.376 0.350 0.212
C9 -1.405 1.229 -0.100
C10 -1.114 2.449 -0.694
C11 0.202 2.805 -0.994
N12 0.480 4.009 -1.646
C13 1.223 1.904 -0.692
C14 0.937 0.689 -0.088
H15 1.168 -4.390 -1.463
H16 2.552 -3.844 -0.512
H17 1.359 -4.919 0.208
H18 -2.236 -2.259 3.046
H19 -2.425 0.972 0.133
H20 -1.920 3.130 -0.934
H21 -0.200 4.731 -1.482
H22 1.415 4.351 -1.496
H23 2.249 2.158 -0.927
H24 1.733 -0.004 0.145

SMILES: CC#CN(C(=O)O)c1ccc(N)cc1

---

atom x y z
C1 0.582 3.144 -0.393
C2 0.747 2.033 -0.839
C3 0.945 0.722 -1.357
S4 1.259 0.476 -2.937
C5 0.891 -0.407 -0.353
N6 -0.256 -0.308 0.525
C7 -1.486 -0.557 -0.206
C8 -0.124 -1.242 1.629
H9 0.439 4.123 -0.008
H10 1.796 -0.334 0.257
H11 0.929 -1.357 -0.906
H12 -1.598 0.170 -1.010
H13 -2.333 -0.452 0.468
H14 -1.511 -1.566 -0.645
H15 -0.981 -1.138 2.292
H16 -0.077 -2.288 1.291
H17 0.779 -1.019 2.194

SMILES: C#CC(=S)CN(C)C